**Calculated geometry (gas phase, Å, at the energy minimum)**

C[Si](C)(C)NC(=O)C[P@@](CC(F)(F)F)[C@@]1(C#N)Oc2snnc2S1, C11H14F3N4O2PS2Si:

Rotational constants (GHz): 0.217, 0.147, 0.108

38
C[Si](C)(C)NC(=O)C[P@@](CC(F)(F)F)[C@@]1(C#N)Oc2snnc2S1 C11H14F3N4O2PS2Si
H -3.08 1.85 1.93
H 0.01 3.70 2.19
N -0.72 -0.09 1.57
F 0.33 -5.07 -3.12
Si -0.73 1.38 2.56
H -1.58 -0.54 1.29
C 0.04 2.77 1.61
C 0.94 -4.11 -2.43
H -0.85 -3.02 -2.16
H 0.88 -2.62 0.55
C -1.64 -0.44 -1.81
H -2.68 2.57 3.48
C 1.23 1.46 -3.27
N 2.21 2.15 -3.87
H 1.22 0.76 3.92
H -0.28 0.25 4.71
C 0.27 -1.82 0.14
H -0.76 -2.17 0.07
N 2.82 2.95 -3.06
H -0.48 2.95 0.67
P 0.97 -1.45 -1.53
C -2.54 1.69 2.86
N -2.70 -0.81 -1.56
C 0.17 -2.82 -2.50
S 2.21 2.86 -1.47
F 2.17 -3.98 -2.93
C 1.07 1.72 -1.94
C 0.19 1.05 4.14
H 0.21 1.95 4.76
O 0.07 1.08 -1.28
H -3.00 0.85 3.38
O 1.52 -0.14 1.28
F 1.07 -4.54 -1.17
C -0.24 -0.10 -2.06
H 0.14 -2.52 -3.55
H 1.09 2.54 1.39
C 0.42 -0.61 1.05
S 0.04 0.30 -3.85

C[Si](C)(C)NC(=O)C[P@@](CC(F)(F)F)[C@]1(C#N)Oc2snnc2S1, C11H14F3N4O2PS2Si:

Rotational constants (GHz): 0.234, 0.159, 0.128

38
C[Si](C)(C)NC(=O)C[P@@](CC(F)(F)F)[C@]1(C#N)Oc2snnc2S1 C11H14F3N4O2PS2Si
H -1.97 -0.44 -1.34
C 0.94 -0.98 -1.74
C -1.17 0.71 3.89
H 0.35 -3.03 0.55
C 2.05 -1.31 -0.83
Si 0.17 0.79 2.61
H 0.75 2.29 0.74
C -0.54 -2.49 0.21
C 1.74 0.78 -3.29
H 1.94 1.87 3.94
C -0.79 -1.22 1.00
H -1.00 -0.11 4.59
N 0.25 -0.74 1.73
H -1.22 1.64 4.46
S 1.58 -0.96 -3.48
F -1.41 0.08 -3.78
H 2.04 0.12 4.10
S 1.19 2.92 -2.15
O 0.46 0.34 -1.40
F -3.44 -0.59 -3.55
H -0.26 3.12 1.93
H 2.64 0.91 2.64
F -1.93 -1.96 -4.25
C 1.08 1.23 -2.19
N 2.09 2.93 -3.60
O -1.87 -0.67 0.96
C -2.16 -0.95 -3.39
N 2.29 1.74 -4.06
H -1.00 1.98 0.80
N 2.87 -1.61 -0.08
H -2.72 -2.00 -1.66
H -2.14 0.55 3.41
C -1.91 -1.33 -1.96
C -0.11 2.18 1.41
P -0.38 -2.32 -1.63
H 1.12 -1.25 1.67
H -1.40 -3.15 0.35
C 1.85 0.93 3.39